Geometry (calculated, isolated molecules, Å, at the energy minimum)

Brc1nc[nH]c1Sc1cnc2cnccc2n1, C10H6BrN5S

Rotational constants (GHz): 0.591, 0.193, 0.190

23
Brc1nc[nH]c1Sc1cnc2cnccc2n1 C10H6BrN5S
N 3.4016 -1.8266 1.6368
C 2.2912 -0.9701 -0.3125
C 3.3767 -1.5920 0.3442
H 0.3689 -0.5449 2.4515
C 0.1680 0.1990 -1.4115
N 0.0983 0.0319 -0.1224
C 1.2985 -0.2030 -2.1960
C -3.4374 2.0634 0.6171
N -4.0088 0.8880 0.4456
C -3.3240 0.3186 -0.5797
C 1.1793 -0.5765 0.4526
C 1.2102 -0.8295 1.8367
N 2.3430 -0.7706 -1.6636
N -2.4260 2.2690 -0.2537
C 2.3189 -1.4434 2.3635
H -3.7310 2.7935 1.3504
S -1.1636 0.9503 -2.3036
H -1.8250 3.0718 -0.3119
H 2.3747 -1.6552 3.4222
H 4.2323 -1.8939 -0.2474
Br -3.7143 -1.3870 -1.2048
H 1.2980 -0.0370 -3.2669
C -2.3295 1.1442 -1.0466

N/C=C/C=N/CN, C4H9N3

Rotational constants (GHz): 15.229, 0.842, 0.835

16
N/C=C/C=N/CN C4H9N3
C 1.9823 1.1469 -0.8673
C 0.1990 -0.1340 -0.1001
H 0.9381 -0.7167 0.4678
N 0.5583 0.8462 -0.8346
H 1.7759 3.1447 -1.0805
H -0.7447 -2.1239 1.3531
H -1.9254 0.0159 -0.5147
H 2.5486 0.4707 -0.2158
C -1.1794 -0.5447 0.0341
H 2.3298 1.0006 -1.8898
C -1.5162 -1.5854 0.8163
H -3.5116 -1.7007 0.4437
N -2.7979 -2.0190 1.0763
H 1.9535 2.6743 0.4582
N 2.2869 2.5083 -0.4827
H -2.8973 -2.9831 1.3360

N/C=C/C=N\CN, C4H9N3

Rotational constants (GHz): 10.278, 0.976, 0.901

16
N/C=C/C=N\CN C4H9N3
H 0.2208 -0.8885 -0.7842
C -0.4212 -0.0186 -0.8275
N -1.2483 -0.5837 -3.0350
H -2.0736 -0.5256 -3.6013
C -0.4359 0.9342 0.2675
N 1.7850 -0.1967 2.8633
H -1.0996 1.7885 0.1317
H -1.8429 1.0644 -1.9334
N 0.2218 0.8967 1.3640
H 1.0863 -0.1614 3.5946
H 1.8840 -0.2585 0.8026
H 2.3013 0.6708 2.9371
H -0.8458 -1.5023 -2.9818
H 0.5571 -1.1722 1.5229
C -1.2063 0.1881 -1.9023
C 1.1173 -0.2353 1.5816

N/C=C\C=N/CN, C4H9N3

Rotational constants (GHz): 11.914, 1.014, 0.945

16
N/C=C\C=N/CN C4H9N3
N -2.3266 0.8998 -2.2683
C -1.2571 0.2952 -1.5077
C 1.7669 -1.0206 1.1147
H 2.8832 -0.7408 2.7880
H 0.7650 -1.1039 -0.7001
H -0.1348 0.8413 1.5766
C -0.1857 0.3973 0.5829
H -3.1947 0.7881 -1.7606
H -2.1672 1.8975 -2.3237
N -1.1245 0.8488 -0.1627
H -1.4485 -0.7790 -1.4468
H 1.5309 0.2552 2.7004
H 2.4556 -1.7925 0.7987
N 1.9669 -0.5997 2.4069
H -0.3259 0.4347 -2.0623
C 0.7966 -0.6214 0.2638

N/C=C\C=N\CN, C4H9N3

Rotational constants (GHz): 5.820, 1.400, 1.191

16
N/C=C\C=N\CN C4H9N3
H 0.7832 1.3464 0.6327
C 0.5363 -1.8893 0.4042
N 0.1813 -2.2318 1.7646
C -0.8072 1.0646 -1.3907
C -0.4676 -0.2536 -0.9281
H -1.4623 1.1541 -2.2420
H 0.7075 -1.6552 2.4080
N 0.4680 2.2371 0.2666
H -0.0218 -2.5462 -0.2721
H -0.9040 -1.0915 -1.4838
C -0.3391 2.2033 -0.8129
N 0.3049 -0.4896 0.0759
H -0.6249 3.1656 -1.2161
H 1.5987 -2.0961 0.2742
H 0.8424 3.1035 0.5955
H -0.7955 -2.0213 1.9240

CC(=O)OCC(=O)N(C)CCO, C7H13NO4

Rotational constants (GHz): 1.418, 0.683, 0.551

25
CC(=O)OCC(=O)N(C)CCO C7H13NO4
H -0.6273 -1.4573 2.7766
H 0.3016 1.5759 -4.1337
N -0.0122 0.0830 1.5568
O -0.4614 0.4738 -1.9345
H -2.2029 -2.5036 1.3285
H -2.5349 -0.7730 1.2545
H -0.1263 2.0252 2.2607
H 1.9644 0.9402 -3.9576
C -0.4919 -1.2824 1.7072
H 1.4813 2.3955 -3.0915
H 2.3037 -0.9265 0.0104
C 1.1348 1.4295 -3.4561
H -1.6414 1.1153 2.3903
H -0.3103 0.7706 3.5084
C 1.3733 -0.5307 -0.3910
C -0.5568 1.0567 2.4859
H -1.4308 -0.7972 -0.7909
H 0.2586 -1.9907 1.3617
H 0.6764 -1.3393 -0.5852
O 1.7284 0.1028 -1.6153
O 1.1418 1.6856 0.4406
C 0.8136 0.5192 0.5720
O -1.6619 -1.6544 -0.4087
C 0.6880 0.6285 -2.2769
C -1.8079 -1.5467 0.9879